## Reaction enthalpies from bond strengths (calculated, isolated molecules, 298.15 K, bond dissociation enthalpies in kcal/mol, ±0.5 kcal/mol)

CC(=O)c1cc(N)no1 + CCl -> C + CC(=O)c1onc(N)c1Cl: ΔH -0.5 kcal/mol
  broken: H-C in CC(=O)c1cc(N)no1 122.2, C-Cl in CCl 83.6
  formed: H-C in C 104.7, C-Cl in CC(=O)c1onc(N)c1Cl 101.6